## Reaction enthalpies from bond strengths (computed, isolated molecules, 298.15 K, bond dissociation enthalpies in kJ/mol, from a machine-learned potential, ±2 kJ/mol)

CN(CC=O)C(=O)CC(=O)O + [H][H] → C + O=CCNC(=O)CC(=O)O; broken C-N in CN(CC=O)C(=O)CC(=O)O 392, H-H in [H][H] 435; formed C-H in C 438, N-H in O=CCNC(=O)CC(=O)O 472; ΔH 827 - 910 = -83 kJ/mol

CN(CC=O)C(=O)CC(C)(C)C + O → CN(CC=O)C(=O)O + CC(C)(C)C; broken C-C in CN(CC=O)C(=O)CC(C)(C)C 363, O-H in O 496; formed C-O in CN(CC=O)C(=O)O 453, C-H in CC(C)(C)C 429; ΔH 859 - 882 = -23 kJ/mol

CN(CC=O)C(=O)CCN + N → NCCC(N)=O + CNCC=O; broken C-N in CN(CC=O)C(=O)CCN 387, N-H in N 449; formed C-N in NCCC(N)=O 418, N-H in CNCC=O 398; ΔH 836 - 816 = 20 kJ/mol

CN(CC=O)C(=O)CCO + CCl → CC(O)CC(=O)N(C)CC=O + Cl; broken C-H in CN(CC=O)C(=O)CCO 403, C-Cl in CCl 350; formed C-C in CC(O)CC(=O)N(C)CC=O 366, H-Cl in Cl 431; ΔH 753 - 797 = -44 kJ/mol

CN(CC=O)C(=O)CCc1ccccc1 + C → CCc1ccccc1 + CC(=O)N(C)CC=O; broken C-C in CN(CC=O)C(=O)CCc1ccccc1 316, C-H in C 438; formed C-C in CCc1ccccc1 324, C-H in CC(=O)N(C)CC=O 414; ΔH 754 - 738 = 16 kJ/mol